## Computed conformers of C[C@]1(/C(=C\c2ccccc2)OCS(N)(=O)=O)CCSC[C@H]1N (gas phase, atoms numbered as in the SMILES, hydrogens last, machine-learned potential, ±0.004 eV)

conformer,shape,energy above the lowest (eV)
1,C1-C2-C3-C4 -118°; C3-C4-C5-C6 -105°; C2-C3-O11-C12 173°; C3-O11-C12-S13 -86°; O11-C12-S13-N14 -51°; hydrogen bond N14-H···N22 1.98 Å,0.000
2,C1-C2-C3-C4 -126°; C3-C4-C5-C6 -91°; C2-C3-O11-C12 -179°; C3-O11-C12-S13 178°; O11-C12-S13-N14 -62°; C1 on C2 axial; C3 on C2 equatorial; N22 on C21 axial,0.045
3,C1-C2-C3-C4 -113°; C3-C4-C5-C6 87°; C2-C3-O11-C12 -169°; C3-O11-C12-S13 171°; O11-C12-S13-N14 -178°; C1 on C2 axial; C3 on C2 equatorial; N22 on C21 axial,0.087
4,C1-C2-C3-C4 -124°; C3-C4-C5-C6 -89°; C2-C3-O11-C12 163°; C3-O11-C12-S13 -75°; O11-C12-S13-N14 -160°; C1 on C2 axial; C3 on C2 equatorial; N22 on C21 axial,0.100
5,C1-C2-C3-C4 -3°; C3-C4-C5-C6 -115°; C2-C3-O11-C12 164°; C3-O11-C12-S13 -171°; O11-C12-S13-N14 57°,0.103